**Bond strengths, computed (gas phase, 298.15 K, some bonds left out, ±2 kJ/mol)**

**COP(=O)(OC)OCC=CCC=O**

bond	radicals formed	bond dissociation enthalpy (kJ/mol)
C-C	[CH2]C=CCOP(=O)(OC)OC + formyl radical ([CH]=O)	285.6
C-O	COP([O])(=O)OC + [CH2]C=CCC=O	322.8
C-H	COP(=O)(OC)OCC=C[CH]C=O + hydrogen atom ([H])	337.8
C-H	COP(=O)(OC)O[CH]C=CCC=O + hydrogen atom ([H])	350.2
C-H	COP(=O)(OC)OCC=CC[C]=O + hydrogen atom ([H])	372.6
C-O	methyl radical ([CH3]) + COP([O])(=O)OCC=CCC=O	385.7
C-C	[CH]=CCOP(=O)(OC)OC + [CH2]C=O	396.2
C-H	[CH2]OP(=O)(OC)OCC=CCC=O + hydrogen atom ([H])	418.1
C-C	[CH2]OP(=O)(OC)OC + [CH]=CCC=O	424.4
C-H	COP(=O)(OC)OCC=[C]CC=O + hydrogen atom ([H])	451.7
C-H	COP(=O)(OC)OC[C]=CCC=O + hydrogen atom ([H])	457.5
O-P	methoxy radical (C[O]) + CO[P](=O)OCC=CCC=O	471.2
O-P	CO[P](=O)OC + [O]CC=CCC=O	474.4

**CC(CCN)CCN**

bond	radicals formed	bond dissociation enthalpy (kJ/mol)
C-C	[CH2]C(C)CCN + [CH2]N	342.8
C-N	[CH2]CC(C)CCN + amino radical ([NH2])	358.1
C-C	C[CH]CCN + [CH2]CN	364.3
C-C	methyl radical ([CH3]) + NCC[CH]CCN	366.6
C-H	CC(C[CH]N)CCN + hydrogen atom ([H])	385.2
C-H	C[C](CCN)CCN + hydrogen atom ([H])	397.9
C-H	CC([CH]CN)CCN + hydrogen atom ([H])	408.2
N-H	CC(CC[NH])CCN + hydrogen atom ([H])	414.0
C-H	[CH2]C(CCN)CCN + hydrogen atom ([H])	424.9

**Oc1nncs1**

bond	radicals formed	bond dissociation enthalpy (kJ/mol)
O-H	[O]c1nncs1 + hydrogen atom ([H])	358.2
C-H	Oc1nn[c]s1 + hydrogen atom ([H])	474.0
C-O	hydroxyl radical ([OH]) + [c]1nncs1	478.8

**CC(=O)COc1cnc2occ(Cl)c2c1S(N)(=O)=O**

bond	radicals formed	bond dissociation enthalpy (kJ/mol)
C-O	[CH2]C(C)=O + NS(=O)(=O)c1c([O])cnc2occ(Cl)c12	251.7
N-S	CC(=O)COc1cnc2occ(Cl)c2c1[S](=O)=O + amino radical ([NH2])	328.9
C-S	CC(=O)COc1[c]c2c(Cl)coc2nc1 + N[S](=O)=O	336.7
C-C	acetyl radical (C[C]=O) + [CH2]Oc1cnc2occ(Cl)c2c1S(N)(=O)=O	353.1
C-C	methyl radical ([CH3]) + NS(=O)(=O)c1c(OC[C]=O)cnc2occ(Cl)c12	367.8
C-Cl	CC(=O)COc1cnc2oc[c]c2c1S(N)(=O)=O + chlorine atom ([Cl])	400.8
C-H	[CH2]C(=O)COc1cnc2occ(Cl)c2c1S(N)(=O)=O + hydrogen atom ([H])	405.0
C-O	CC(=O)C[O] + NS(=O)(=O)c1[c]cnc2occ(Cl)c12	419.6
C-H	CC(=O)COc1[c]nc2occ(Cl)c2c1S(N)(=O)=O + hydrogen atom ([H])	459.2
N-H	CC(=O)COc1cnc2occ(Cl)c2c1S([NH])(=O)=O + hydrogen atom ([H])	459.8
C-H	CC(=O)COc1cnc2o[c]c(Cl)c2c1S(N)(=O)=O + hydrogen atom ([H])	508.5

**C=COC(=O)Cc1ccc(C#N)cc1**

bond	radicals formed	bond dissociation enthalpy (kJ/mol)
C-O	C=C[O] + N#Cc1ccc(C[C]=O)cc1	318.4
C-C	C=CO[C]=O + [CH2]c1ccc(C#N)cc1	332.7
C-H	C=COC(=O)[CH]c1ccc(C#N)cc1 + hydrogen atom ([H])	350.8
C-C	[CH2]C(=O)OC=C + N#Cc1cc[c]cc1	410.8
C-O	vinyl radical ([CH]=C) + N#Cc1ccc(CC([O])=O)cc1	422.5
C-H	C=[C]OC(=O)Cc1ccc(C#N)cc1 + hydrogen atom ([H])	473.8
C-H	C=COC(=O)Cc1[c]cc(C#N)cc1 + hydrogen atom ([H])	475.9
C-H	[CH]=COC(=O)Cc1ccc(C#N)cc1 + hydrogen atom ([H])	477.5
C-H	C=COC(=O)Cc1c[c]c(C#N)cc1 + hydrogen atom ([H])	479.3
C-C	C=COC(=O)Cc1cc[c]cc1 + [C]#N	559.5

**FC1CCC=C1CCl**

bond	radicals formed	bond dissociation enthalpy (kJ/mol)
C-Cl	[CH2]C1=CCCC1F + chlorine atom ([Cl])	296.3
C-H	FC1C[CH]C=C1CCl + hydrogen atom ([H])	355.4
C-H	FC1CCC=C1[CH]Cl + hydrogen atom ([H])	358.8
C-H	F[C]1CCC=C1CCl + hydrogen atom ([H])	372.9
C-H	FC1[CH]CC=C1CCl + hydrogen atom ([H])	411.3
C-F	fluorine atom ([F]) + ClCC1=CCC[CH]1	424.6
C-C	FC1[C]=CCC1 + [CH2]Cl	440.1
C-H	FC1CC[C]=C1CCl + hydrogen atom ([H])	477.5

**CC(=O)OC(F)NC(=O)c1ccccc1**

bond	radicals formed	bond dissociation enthalpy (kJ/mol)
C-O	CC([O])=O + O=C(N[CH]F)c1ccccc1	389.5
C-C	methyl radical ([CH3]) + O=[C]OC(F)NC(=O)c1ccccc1	399.4
C-N	CC(=O)OC([NH])F + O=[C]c1ccccc1	409.3
C-H	[CH2]C(=O)OC(F)NC(=O)c1ccccc1 + hydrogen atom ([H])	412.9
C-O	acetyl radical (C[C]=O) + [O]C(F)NC(=O)c1ccccc1	420.3
C-N	CC(=O)O[CH]F + [NH]C(=O)c1ccccc1	425.8
C-C	CC(=O)OC(F)N[C]=O + phenyl radical ([c]1ccccc1)	430.1
C-H	CC(=O)O[C](F)NC(=O)c1ccccc1 + hydrogen atom ([H])	433.8
N-H	CC(=O)OC(F)[N]C(=O)c1ccccc1 + hydrogen atom ([H])	462.3
C-H	CC(=O)OC(F)NC(=O)c1[c]cccc1 + hydrogen atom ([H])	465.7
C-H	CC(=O)OC(F)NC(=O)c1cc[c]cc1 + hydrogen atom ([H])	472.6
C-H	CC(=O)OC(F)NC(=O)c1c[c]ccc1 + hydrogen atom ([H])	472.7
C-F	CC(=O)O[CH]NC(=O)c1ccccc1 + fluorine atom ([F])	481.4

**NCc1cccc(C2CC2)n1**

bond	radicals formed	bond dissociation enthalpy (kJ/mol)
C-N	amino radical ([NH2]) + [CH2]c1cccc(C2CC2)n1	313.7
C-H	N[CH]c1cccc(C2CC2)n1 + hydrogen atom ([H])	329.0
C-C	[CH2]N + [c]1cccc(C2CC2)n1	392.8
N-H	[NH]Cc1cccc(C2CC2)n1 + hydrogen atom ([H])	418.4
C-H	NCc1cccc([C]2CC2)n1 + hydrogen atom ([H])	423.6
C-H	NCc1cccc(C2[CH]C2)n1 + hydrogen atom ([H])	455.6
C-C	NCc1ccc[c]n1 + [CH]1CC1	463.1
C-H	NCc1c[c]cc(C2CC2)n1 + hydrogen atom ([H])	467.5
C-H	NCc1cc[c]c(C2CC2)n1 + hydrogen atom ([H])	474.2
C-H	NCc1[c]ccc(C2CC2)n1 + hydrogen atom ([H])	474.5